Electron affinities of radicals, computed (isolated molecules, 298.15 K, from a machine-learned potential, ±2 kJ/mol)

radical: anion | electron affinity (kJ/mol)
[CH2]C(=O)Cc1nn[nH]n1: [CH2-]C(=O)Cc1nn[nH]n1 | 201.4
CC(=O)[CH]c1nn[nH]n1: CC(=O)[CH-]c1nn[nH]n1 | 222.3
[CH2]C(=O)Cc1nnno1: [CH2-]C(=O)Cc1nnno1 | 245.2
CC(=O)[CH]c1ncn[nH]1: CC(=O)[CH-]c1ncn[nH]1 | 255.2
[CH2]C(=O)Cc1ncn[nH]1: [CH2-]C(=O)Cc1ncn[nH]1 | 257.9
CC(=O)[CH]c1nnno1: CC(=O)[CH-]c1nnno1 | 313.5
CC(=O)CC1=NC=N[N]1: CC(=O)Cc1ncn[n-]1 | 350.5
CC(=O)CC1=N[N]N=N1: CC(=O)Cc1nn[n-]n1 | 413.2